Computed bond strengths (isolated molecules, 298.15 K, ±0.02 eV)

O=Cc1csc(Cl)n1

bond: radicals formed; bond dissociation enthalpy (eV)
C-H: O=Cc1[c]sc(Cl)n1 + hydrogen atom ([H]); 5.207
C-C: formyl radical ([CH]=O) + Clc1n[c]cs1; 4.356
C-Cl: O=Cc1cs[c]n1 + chlorine atom ([Cl]); 4.042
C-H: O=[C]c1csc(Cl)n1 + hydrogen atom ([H]); 4.020

O=Cc1csc(S)n1

C-H: O=Cc1[c]sc(S)n1 + hydrogen atom ([H]); 5.214
C-C: formyl radical ([CH]=O) + Sc1n[c]cs1; 4.356
C-H: O=[C]c1csc(S)n1 + hydrogen atom ([H]); 4.008
C-S: O=Cc1cs[c]n1 + sulfanyl radical ([SH]); 3.777
S-H: O=Cc1csc([S])n1 + hydrogen atom ([H]); 3.484

O=Cc1csc([N+](=O)[O-])n1

C-H: O=Cc1[c]sc([N+](=O)[O-])n1 + hydrogen atom ([H]); 5.210
C-C: formyl radical ([CH]=O) + O=[N+]([O-])c1n[c]cs1; 4.345
C-H: O=[C]c1csc([N+](=O)[O-])n1 + hydrogen atom ([H]); 4.039
C-N: O=Cc1cs[c]n1 + O=[N+][O-]; 2.804

O=Cc1cscn1

C-H: O=Cc1[c]scn1 + hydrogen atom ([H]); 5.220
C-H: O=Cc1cs[c]n1 + hydrogen atom ([H]); 4.862
C-C: formyl radical ([CH]=O) + [c]1cscn1; 4.357
C-H: O=[C]c1cscn1 + hydrogen atom ([H]); 4.011